# Conformers (calculated, isolated molecules, atoms numbered as in the SMILES, hydrogens last, ±0.4 kJ/mol)

## CO[C@@H]1N[C@H]1N

conformer  shape                                energy above the lowest (kJ/mol)
1          C1-O2-C3-N4 -73°; N4-C5-N6-H13 -91°  0.00
2          C1-O2-C3-N4 160°; N4-C5-N6-H13 39°   4.07
3          C1-O2-C3-N4 -74°; N4-C5-N6-H13 -75°  5.08
4          C1-O2-C3-N4 158°; N4-C5-N6-H13 152°  8.27
5          C1-O2-C3-N4 156°; N4-C5-N6-H13 49°   12.29

## NC(=O)c1conc1NS(=O)(=O)[C@@H]1CC[C@@H]1CCC1CCNCC1

conformer  shape                                                                                                                                                  energy above the lowest (kJ/mol)
1          H25-N1-C2-O3 -6°; N1-C2-C4-C5 -166°; N7-C8-N9-S10 96°; C8-N9-S10-O11 56°; N9-S10-C13-C14 -72°; C18 on C19 equatorial; hydrogen bond N1-H···O11 1.94 Å  0.00
2          H25-N1-C2-O3 163°; N1-C2-C4-C5 -9°; N7-C8-N9-S10 28°; C8-N9-S10-O11 38°; N9-S10-C13-C14 -72°; C18 on C19 equatorial; hydrogen bond N9-H···O3 2.06 Å    4.38
3          H25-N1-C2-O3 -2°; N1-C2-C4-C5 4°; N7-C8-N9-S10 -16°; C8-N9-S10-O11 -169°; N9-S10-C13-C14 176°; C18 on C19 equatorial; hydrogen bond N9-H···O3 2.02 Å   6.10
4          H25-N1-C2-O3 164°; N1-C2-C4-C5 -8°; N7-C8-N9-S10 28°; C8-N9-S10-O11 169°; N9-S10-C13-C14 -73°; C18 on C19 axial; hydrogen bond N9-H···O3 2.06 Å        8.97
5          H25-N1-C2-O3 -8°; N1-C2-C4-C5 5°; N7-C8-N9-S10 17°; C8-N9-S10-O11 -155°; N9-S10-C13-C14 39°; C18 on C19 equatorial; hydrogen bond N9-H···O3 1.96 Å     17.64

## NC(=O)c1cccc(SCC2Cc3nc[nH]c3C2)c1

conformer  shape                                                                                                                             energy above the lowest (kJ/mol)
1          H20-N1-C2-O3 161°; N1-C2-C4-C5 160°; C7-C8-S9-C10 171°; C8-S9-C10-C11 101°; S9-C10-C11-C12 -63°; hydrogen bond N1-H···N14 2.15 Å  0.00
2          H20-N1-C2-O3 7°; N1-C2-C4-C5 162°; C7-C8-S9-C10 -68°; C8-S9-C10-C11 -55°; S9-C10-C11-C12 -38°; hydrogen bond N1-H···N14 2.27 Å    2.72
3          H20-N1-C2-O3 9°; N1-C2-C4-C5 -20°; C7-C8-S9-C10 -164°; C8-S9-C10-C11 68°; S9-C10-C11-C12 -178°                                    12.84
4          H20-N1-C2-O3 -160°; N1-C2-C4-C5 -161°; C7-C8-S9-C10 -52°; C8-S9-C10-C11 -60°; S9-C10-C11-C12 177°                                 15.39

## N#CCC[C@@H](Br)c1ccc(C#N)cc1

conformer  shape                                                   energy above the lowest (kJ/mol)
1          C2-C3-C4-C5 -55°; C3-C4-C5-Br6 -180°; C4-C5-C7-C8 114°  0.00
2          C2-C3-C4-C5 58°; C3-C4-C5-Br6 63°; C4-C5-C7-C8 117°     0.59
3          C2-C3-C4-C5 176°; C3-C4-C5-Br6 62°; C4-C5-C7-C8 120°    5.23
4          C2-C3-C4-C5 -179°; C3-C4-C5-Br6 176°; C4-C5-C7-C8 -56°  6.54
5          C2-C3-C4-C5 74°; C3-C4-C5-Br6 172°; C4-C5-C7-C8 -60°    8.62

## FC(F)[SiH2]CC1CCC1

conformer  shape                                                      energy above the lowest (kJ/mol)
1          F1-C2-Si4-C5 -51°; C2-Si4-C5-C6 -62°; Si4-C5-C6-C7 -65°    0.00
2          F1-C2-Si4-C5 -60°; C2-Si4-C5-C6 -180°; Si4-C5-C6-C7 -172°  1.00
3          F1-C2-Si4-C5 -73°; C2-Si4-C5-C6 67°; Si4-C5-C6-C7 179°     2.14
4          F1-C2-Si4-C5 67°; C2-Si4-C5-C6 -61°; Si4-C5-C6-C7 -73°     5.40
5          F1-C2-Si4-C5 -69°; C2-Si4-C5-C6 63°; Si4-C5-C6-C7 176°     6.80

## C(=N/[C@@H]1CC[C@@H]1CC[C@@H]1CNC[C@@H]2CCC[C@@H]12)/c1nnc[nH]1

conformer  shape                                                                                                                                                              energy above the lowest (kJ/mol)
1          C1-N2-C3-C4 -131°; C5-C6-C7-C8 -164°; C6-C7-C8-C9 -56°; C7-C8-C9-C10 -67°; N2-C1-C18-N19 -151°; C8 on C9 equatorial; C14 on C13 equatorial; C16 on C17 equatorial  0.00
2          C1-N2-C3-C4 -169°; C5-C6-C7-C8 77°; C6-C7-C8-C9 73°; C7-C8-C9-C10 -158°; N2-C1-C18-N19 -10°; C8 on C9 equatorial; C14 on C13 equatorial; C16 on C17 equatorial     0.74
3          C1-N2-C3-C4 -86°; C5-C6-C7-C8 57°; C6-C7-C8-C9 58°; C7-C8-C9-C10 -165°; N2-C1-C18-N19 -171°; C8 on C9 equatorial; C14 on C13 equatorial; C16 on C17 equatorial     5.70